## Computed tautomeric equilibria (isolated molecules, 298.15 K, from a machine-learned potential, ±0.03 eV)

tautomer A: tautomer B | ΔH (A to B) (eV) | ΔG (A to B) (eV)
C=C(O)CCN=C(CNC(=C)O)OC: COC(CNC(C)=O)=NCCC(C)=O | -1.593 | -1.647
C=C(O)NCC(=NCC=C(C)O)OC: COC(CNC(C)=O)=NCCC(C)=O | -1.665 | -1.702
C=C(O)CCN=C(CNC(C)=O)OC: COC(CNC(C)=O)=NCCC(C)=O | -0.589 | -0.626
COC(CNC(C)=O)=NCC=C(C)O: COC(CNC(C)=O)=NCCC(C)=O | -0.437 | -0.460